Computed torsional profiles (isolated molecules, the rest relaxed at each angle, atoms numbered as in the SMILES, hydrogens last, ±0.4 kJ/mol)

COC(=O)c1ccco1

C1-O2-C3-O4 angle (degrees): energy (kJ/mol)
-165: 37
-150: 38
-135: 41
-120: 45
-105: 47
-90: 48
-75: 44
-60: 35
-45: 23
-30: 12
-15: 3
0: 0
15: 3
30: 12
45: 23
60: 35
75: 44
90: 48
105: 47
120: 45
135: 41
150: 38
165: 37
180: 38

CO[C@@H]1CC(=O)OC1=O

C1-O2-C3-C4 angle (degrees): energy (kJ/mol)
-165: 1
-150: 5
-135: 10
-120: 13
-105: 12
-90: 10
-75: 10
-60: 14
-45: 20
-30: 25
-15: 29
0: 29
15: 26
30: 20
45: 14
60: 10
75: 8
90: 13
105: 20
120: 20
135: 15
150: 9
165: 3
180: 0